# Conformers (calculated, isolated molecules, atoms numbered as in the SMILES, hydrogens last, ±0.4 kJ/mol)

## CC(=O)NC[C@H](F)P(C)C

conformer	shape	relative energy (kJ/mol)
1	C1-C2-N4-C5 175°; C2-N4-C5-C6 -82°; N4-C5-C6-F7 -59°; C5-C6-P8-C9 174°	0.0
2	C1-C2-N4-C5 172°; C2-N4-C5-C6 -78°; N4-C5-C6-F7 -58°; C5-C6-P8-C9 176°	0.1
3	C1-C2-N4-C5 172°; C2-N4-C5-C6 -97°; N4-C5-C6-F7 -176°; C5-C6-P8-C9 70°	1.8
4	C1-C2-N4-C5 175°; C2-N4-C5-C6 -82°; N4-C5-C6-F7 -64°; C5-C6-P8-C9 -75°	1.8

## CC(=O)NC[C@H](N)F

conformer	shape	relative energy (kJ/mol)
1	C1-C2-N4-C5 179°; C2-N4-C5-C6 -128°; N4-C5-C6-N7 -62°; C5-C6-N7-H16 -63°	0.0
2	C1-C2-N4-C5 176°; C2-N4-C5-C6 -88°; N4-C5-C6-N7 57°; C5-C6-N7-H16 146°; hydrogen bond N7-H···O3 2.16 Å	5.6
3	C1-C2-N4-C5 -7°; C2-N4-C5-C6 -103°; N4-C5-C6-N7 54°; C5-C6-N7-H16 -59°	7.7
4	C1-C2-N4-C5 172°; C2-N4-C5-C6 -106°; N4-C5-C6-N7 176°; C5-C6-N7-H16 -60°	8.0
5	C1-C2-N4-C5 176°; C2-N4-C5-C6 113°; N4-C5-C6-N7 49°; C5-C6-N7-H16 176°	8.5

## CC(=O)O[C@H](F)CCF

conformer	shape	relative energy (kJ/mol)
1	C1-C2-O4-C5 178°; C2-O4-C5-F6 -81°; O4-C5-C7-C8 -179°; C5-C7-C8-F9 66°	0.0
2	C1-C2-O4-C5 178°; C2-O4-C5-F6 -82°; O4-C5-C7-C8 -64°; C5-C7-C8-F9 -62°	0.4
3	C1-C2-O4-C5 178°; C2-O4-C5-F6 -81°; O4-C5-C7-C8 59°; C5-C7-C8-F9 179°	3.8
4	C1-C2-O4-C5 176°; C2-O4-C5-F6 -151°; O4-C5-C7-C8 175°; C5-C7-C8-F9 62°	5.9
5	C1-C2-O4-C5 -179°; C2-O4-C5-F6 -140°; O4-C5-C7-C8 -66°; C5-C7-C8-F9 73°	6.0

## CC(=O)O[C@H](F)CF

conformer	shape	relative energy (kJ/mol)
1	C1-C2-O4-C5 179°; C2-O4-C5-F6 -88°; O4-C5-C7-F8 -69°	0.0
2	C1-C2-O4-C5 177°; C2-O4-C5-F6 -82°; O4-C5-C7-F8 56°	5.2
3	C1-C2-O4-C5 174°; C2-O4-C5-F6 -149°; O4-C5-C7-F8 -179°	5.9
4	C1-C2-O4-C5 -174°; C2-O4-C5-F6 73°; O4-C5-C7-F8 -148°	10.4
5	C1-C2-O4-C5 179°; C2-O4-C5-F6 65°; O4-C5-C7-F8 -61°	13.4